## Heats of reaction (calculated, gas phase, 298.15 K, from a machine-learned potential, ±0.5 kcal/mol)

reaction: type | heat of reaction (kcal/mol) | Gibbs energy of reaction (kcal/mol) | log10 K
O=C(O)OCCF + methane (C) ⇌ CCOC(=O)O + fluoromethane (CF): exchange of groups with methane | 3.7 | 2.3 | -1.7
O=C(O)OCCF + water (O) ⇌ O=C(O)O + OCCF: hydrolysis of the C(=O)-O bond | 2.2 | 1.4 | -1.0
CC(=O)NC=NOC(=O)Cc1ccco1 + chlorine (ClCl) ⇌ CC(=O)NC=NOC(=O)Cc1occc1Cl + hydrogen chloride (Cl): chlorination of the aromatic ring | -27.5 | -26.6 | 19.5
CC(=O)NC=NOC(=O)Cc1ccco1 + nitric acid (O[N+](=O)[O-]) ⇌ CC(=O)NC=NOC(=O)Cc1ccc([N+](=O)[O-])o1 + water (O): nitration of the aromatic ring with nitric acid | -27.6 | -25.2 | 18.5
CC(O)CCC(N)=O + methane (C) ⇌ acetamide (CC(N)=O) + CCC(C)O: exchange of groups with methane | 5.1 | 1.0 | -0.8
CC(O)CCC(N)=O ⇌ CC=CCC(N)=O + water (O): loss of water | 12.1 | -0.3 | 0.2